## Conformers (computed, isolated molecules, atoms numbered as in the SMILES, hydrogens last, from a machine-learned potential, ±0.1 kcal/mol)

### C=CC/C=C\C(=O)CCN

conformer	shape	ΔE (kcal/mol)
1	C1-C2-C3-C4 -15°; C2-C3-C4-C5 124°; C4-C5-C6-O7 15°; C5-C6-C8-C9 -178°; C6-C8-C9-N10 67°	0.00
2	C1-C2-C3-C4 113°; C2-C3-C4-C5 92°; C4-C5-C6-O7 -19°; C5-C6-C8-C9 177°; C6-C8-C9-N10 -66°	0.16
3	C1-C2-C3-C4 114°; C2-C3-C4-C5 92°; C4-C5-C6-O7 -17°; C5-C6-C8-C9 178°; C6-C8-C9-N10 176°	1.01
4	C1-C2-C3-C4 -14°; C2-C3-C4-C5 126°; C4-C5-C6-O7 17°; C5-C6-C8-C9 176°; C6-C8-C9-N10 176°	1.62
5	C1-C2-C3-C4 -115°; C2-C3-C4-C5 97°; C4-C5-C6-O7 -7°; C5-C6-C8-C9 -177°; C6-C8-C9-N10 -176°	1.72

### C=CC/C=C/C(=O)CCO

conformer	shape	ΔE (kcal/mol)
1	C1-C2-C3-C4 116°; C2-C3-C4-C5 119°; C4-C5-C6-O7 -178°; C5-C6-C8-C9 174°; C6-C8-C9-O10 64°; hydrogen bond O10-H···O7 2.14 Å	0.00
2	C1-C2-C3-C4 117°; C2-C3-C4-C5 -11°; C4-C5-C6-O7 177°; C5-C6-C8-C9 -175°; C6-C8-C9-O10 -64°; hydrogen bond O10-H···O7 2.13 Å	0.14
3	C1-C2-C3-C4 -119°; C2-C3-C4-C5 124°; C4-C5-C6-O7 -177°; C5-C6-C8-C9 176°; C6-C8-C9-O10 65°; hydrogen bond O10-H···O7 2.15 Å	0.38
4	C1-C2-C3-C4 117°; C2-C3-C4-C5 115°; C4-C5-C6-O7 -1°; C5-C6-C8-C9 -176°; C6-C8-C9-O10 -63°; hydrogen bond O10-H···O7 2.15 Å	0.44
5	C1-C2-C3-C4 116°; C2-C3-C4-C5 -9°; C4-C5-C6-O7 -2°; C5-C6-C8-C9 -178°; C6-C8-C9-O10 180°	2.87

### C=CC/C=C\C(=O)CCO

conformer	shape	ΔE (kcal/mol)
1	C1-C2-C3-C4 113°; C2-C3-C4-C5 90°; C4-C5-C6-O7 -15°; C5-C6-C8-C9 178°; C6-C8-C9-O10 63°; hydrogen bond O10-H···O7 2.16 Å	0.00
2	C1-C2-C3-C4 -114°; C2-C3-C4-C5 97°; C4-C5-C6-O7 -7°; C5-C6-C8-C9 175°; C6-C8-C9-O10 64°; hydrogen bond O10-H···O7 2.14 Å	0.67
3	C1-C2-C3-C4 119°; C2-C3-C4-C5 -115°; C4-C5-C6-O7 4°; C5-C6-C8-C9 175°; C6-C8-C9-O10 64°; hydrogen bond O10-H···O7 2.14 Å	0.77
4	C1-C2-C3-C4 -130°; C2-C3-C4-C5 103°; C4-C5-C6-O7 172°; C5-C6-C8-C9 -167°; C6-C8-C9-O10 -66°; hydrogen bond O10-H···O7 2.11 Å	2.31
5	C1-C2-C3-C4 -117°; C2-C3-C4-C5 -105°; C4-C5-C6-O7 -174°; C5-C6-C8-C9 170°; C6-C8-C9-O10 66°; hydrogen bond O10-H···O7 2.12 Å	2.32

### C=CC/C=C\C(=O)COc1ccccc1

conformer	shape	ΔE (kcal/mol)
1	C1-C2-C3-C4 114°; C2-C3-C4-C5 89°; C4-C5-C6-O7 -13°; C5-C6-C8-O9 25°; C6-C8-O9-C10 71°	0.00
2	C1-C2-C3-C4 116°; C2-C3-C4-C5 115°; C4-C5-C6-O7 37°; C5-C6-C8-O9 34°; C6-C8-O9-C10 64°	0.03
3	C1-C2-C3-C4 115°; C2-C3-C4-C5 113°; C4-C5-C6-O7 11°; C5-C6-C8-O9 27°; C6-C8-O9-C10 69°	0.35
4	C1-C2-C3-C4 -116°; C2-C3-C4-C5 89°; C4-C5-C6-O7 5°; C5-C6-C8-O9 26°; C6-C8-O9-C10 68°	0.46

### C=CC/C=C/C(=O)C[SiH3]

conformer	shape	ΔE (kcal/mol)
1	C1-C2-C3-C4 -11°; C2-C3-C4-C5 118°; C4-C5-C6-O7 177°; C5-C6-C8-Si9 89°	0.00
2	C1-C2-C3-C4 115°; C2-C3-C4-C5 117°; C4-C5-C6-O7 178°; C5-C6-C8-Si9 87°	0.04
3	C1-C2-C3-C4 -116°; C2-C3-C4-C5 -117°; C4-C5-C6-O7 177°; C5-C6-C8-Si9 86°	0.05
4	C1-C2-C3-C4 -13°; C2-C3-C4-C5 118°; C4-C5-C6-O7 -177°; C5-C6-C8-Si9 -88°	0.25
5	C1-C2-C3-C4 115°; C2-C3-C4-C5 117°; C4-C5-C6-O7 -180°; C5-C6-C8-Si9 179°	0.48

### C=CC/C=C\C(=O)C[SiH3]

conformer	shape	ΔE (kcal/mol)
1	C1-C2-C3-C4 113°; C2-C3-C4-C5 90°; C4-C5-C6-O7 -16°; C5-C6-C8-Si9 84°	0.00
2	C1-C2-C3-C4 -113°; C2-C3-C4-C5 -91°; C4-C5-C6-O7 18°; C5-C6-C8-Si9 -85°	0.00
3	C1-C2-C3-C4 123°; C2-C3-C4-C5 -148°; C4-C5-C6-O7 -14°; C5-C6-C8-Si9 86°	0.69
4	C1-C2-C3-C4 113°; C2-C3-C4-C5 -99°; C4-C5-C6-O7 11°; C5-C6-C8-Si9 -83°	0.72